Conformers, computed (isolated molecules, atoms numbered as in the SMILES, hydrogens last, ±0.1 kcal/mol)

**C=C([C@@H]1CCNO1)S(N)(=O)=O**

{"conformer": "1", "shape": "C1-C2-C3-C4 -94°; C1-C2-S8-N9 -106°; C2-S8-N9-H20 153°; hydrogen bond N6-H···O11 2.17 Å; hydrogen bond N9-H···O7 2.28 Å", "relative_energy_kcal_per_mol": 0.00}
{"conformer": "2", "shape": "C1-C2-C3-C4 3°; C1-C2-S8-N9 108°; C2-S8-N9-H20 -76°; hydrogen bond N9-H···O7 2.26 Å", "relative_energy_kcal_per_mol": 1.66}
{"conformer": "3", "shape": "C1-C2-C3-C4 110°; C1-C2-S8-N9 114°; C2-S8-N9-H20 133°", "relative_energy_kcal_per_mol": 2.45}
{"conformer": "4", "shape": "C1-C2-C3-C4 107°; C1-C2-S8-N9 11°; C2-S8-N9-H20 -125°", "relative_energy_kcal_per_mol": 3.48}
{"conformer": "5", "shape": "C1-C2-C3-C4 108°; C1-C2-S8-N9 -110°; C2-S8-N9-H20 107°", "relative_energy_kcal_per_mol": 4.32}

**C=C([C@@H]1CCSCCC[C@H]1N)[N+](=O)[O-]**

{"conformer": "1", "shape": "C1-C2-C3-C4 33°; C9-C10-N11-H29 63°; C1-C2-N12-O13 -166°", "relative_energy_kcal_per_mol": 0.00}
{"conformer": "2", "shape": "C1-C2-C3-C4 10°; C9-C10-N11-H29 -167°; C1-C2-N12-O13 20°", "relative_energy_kcal_per_mol": 0.65}
{"conformer": "3", "shape": "C1-C2-C3-C4 44°; C9-C10-N11-H29 75°; C1-C2-N12-O13 0°", "relative_energy_kcal_per_mol": 1.12}
{"conformer": "4", "shape": "C1-C2-C3-C4 -122°; C9-C10-N11-H29 -174°; C1-C2-N12-O13 -178°", "relative_energy_kcal_per_mol": 1.72}
{"conformer": "5", "shape": "C1-C2-C3-C4 -113°; C9-C10-N11-H29 -176°; C1-C2-N12-O13 -5°", "relative_energy_kcal_per_mol": 2.02}

**C=C([C@H]1CS[C@@H](Cl)SC1)S(=O)(=O)[C@@H]1CCSc2n[nH]cc21**

{"conformer": "1", "shape": "C1-C2-C3-C4 -62°; C1-C2-S10-O11 15°; C2-S10-C13-C14 68°; C2 on C3 equatorial; Cl7 on C6 axial", "relative_energy_kcal_per_mol": 0.00}
{"conformer": "2", "shape": "C1-C2-C3-C4 -62°; C1-C2-S10-O11 141°; C2-S10-C13-C14 65°; C2 on C3 equatorial; Cl7 on C6 axial", "relative_energy_kcal_per_mol": 0.04}
{"conformer": "3", "shape": "C1-C2-C3-C4 -42°; C1-C2-S10-O11 -133°; C2-S10-C13-C14 -64°; C2 on C3 equatorial; Cl7 on C6 axial", "relative_energy_kcal_per_mol": 2.40}
{"conformer": "4", "shape": "C1-C2-C3-C4 -89°; C1-C2-S10-O11 21°; C2-S10-C13-C14 -53°; C2 on C3 equatorial; Cl7 on C6 axial", "relative_energy_kcal_per_mol": 3.16}
{"conformer": "5", "shape": "C1-C2-C3-C4 -55°; C1-C2-S10-O11 138°; C2-S10-C13-C14 63°", "relative_energy_kcal_per_mol": 3.68}

**C=C([C@H]1CS[C@H](Cl)SC1)S(=O)(=O)[C@@H]1CCSc2n[nH]cc21**

{"conformer": "1", "shape": "C1-C2-C3-C4 -9°; C1-C2-S10-O11 28°; C2-S10-C13-C14 58°; C2 on C3 axial; Cl7 on C6 axial", "relative_energy_kcal_per_mol": 0.00}
{"conformer": "2", "shape": "C1-C2-C3-C4 -57°; C1-C2-S10-O11 140°; C2-S10-C13-C14 64°", "relative_energy_kcal_per_mol": 0.08}
{"conformer": "3", "shape": "C1-C2-C3-C4 -36°; C1-C2-S10-O11 -153°; C2-S10-C13-C14 172°; C2 on C3 axial; Cl7 on C6 axial", "relative_energy_kcal_per_mol": 0.92}
{"conformer": "4", "shape": "C1-C2-C3-C4 -21°; C1-C2-S10-O11 54°; C2-S10-C13-C14 -58°; C2 on C3 axial; Cl7 on C6 axial", "relative_energy_kcal_per_mol": 1.16}
{"conformer": "5", "shape": "C1-C2-C3-C4 -37°; C1-C2-S10-O11 -134°; C2-S10-C13-C14 -64°; C2 on C3 equatorial; Cl7 on C6 equatorial", "relative_energy_kcal_per_mol": 1.43}

**C=C(/C=C/Cl)C[C@@](C)(CCP(C)C)c1nn(C)nc1C=O**

{"conformer": "1", "shape": "C1-C2-C3-C4 175°; C1-C2-C6-C7 86°; C2-C6-C7-C8 57°; C6-C7-C9-C10 177°; C7-C9-C10-P11 -172°", "relative_energy_kcal_per_mol": 0.00}
{"conformer": "2", "shape": "C1-C2-C3-C4 -177°; C1-C2-C6-C7 -5°; C2-C6-C7-C8 176°; C6-C7-C9-C10 -166°; C7-C9-C10-P11 -172°", "relative_energy_kcal_per_mol": 2.80}
{"conformer": "3", "shape": "C1-C2-C3-C4 167°; C1-C2-C6-C7 88°; C2-C6-C7-C8 179°; C6-C7-C9-C10 -63°; C7-C9-C10-P11 -105°", "relative_energy_kcal_per_mol": 2.89}
{"conformer": "4", "shape": "C1-C2-C3-C4 42°; C1-C2-C6-C7 92°; C2-C6-C7-C8 -62°; C6-C7-C9-C10 64°; C7-C9-C10-P11 -179°", "relative_energy_kcal_per_mol": 3.08}
{"conformer": "5", "shape": "C1-C2-C3-C4 37°; C1-C2-C6-C7 89°; C2-C6-C7-C8 58°; C6-C7-C9-C10 -67°; C7-C9-C10-P11 169°", "relative_energy_kcal_per_mol": 4.23}

**C=C(/C=C\OCC)c1nnc(SCS(C)(=O)=O)o1**

{"conformer": "1", "shape": "C1-C2-C3-C4 -154°; C3-C4-O5-C6 -165°; C4-O5-C6-C7 81°; C1-C2-C8-N9 45°; N10-C11-S12-C13 11°", "relative_energy_kcal_per_mol": 0.00}
{"conformer": "2", "shape": "C1-C2-C3-C4 -142°; C3-C4-O5-C6 -142°; C4-O5-C6-C7 -175°; C1-C2-C8-N9 -158°; N10-C11-S12-C13 -3°", "relative_energy_kcal_per_mol": 1.17}
{"conformer": "3", "shape": "C1-C2-C3-C4 -1°; C3-C4-O5-C6 179°; C4-O5-C6-C7 178°; C1-C2-C8-N9 179°; N10-C11-S12-C13 44°", "relative_energy_kcal_per_mol": 1.38}
{"conformer": "4", "shape": "C1-C2-C3-C4 4°; C3-C4-O5-C6 170°; C4-O5-C6-C7 -77°; C1-C2-C8-N9 -179°; N10-C11-S12-C13 48°", "relative_energy_kcal_per_mol": 1.65}
{"conformer": "5", "shape": "C1-C2-C3-C4 -151°; C3-C4-O5-C6 -139°; C4-O5-C6-C7 179°; C1-C2-C8-N9 -141°; N10-C11-S12-C13 147°", "relative_energy_kcal_per_mol": 3.26}